**Tautomers, calculated (isolated molecules, 298.15 K, ±0.03 eV)**

| tautomer A | tautomer B | ΔH (A to B) (eV) | ΔG (A to B) (eV) | B at equilibrium (%) |
| --- | --- | --- | --- | --- |
| O=C(Cc1n[nH]c(B(O)O)n1)c1cccnc1 | O=C(Cc1nc(B(O)O)n[nH]1)c1cccnc1 | 0.119 | 0.119 | <1 |
| O=C(Cc1n[nH]c(B(O)O)n1)c1cccnc1 | O=C(Cc1nnc(B(O)O)[nH]1)c1cccnc1 | 0.161 | 0.157 | <1 |
| O=C(Cc1n[nH]c(B(O)O)n1)c1cccnc1 | O=C(C=C1NN=C(B(O)O)N1)c1cccnc1 | 0.294 | 0.305 | <1 |
| O=C(Nc1ccccc1)c1nccc2cn[nH]c12 | OC(=Nc1ccccc1)c1nccc2cn[nH]c12 | 0.494 | 0.498 | <1 |
| O=C(Nc1ccccc1)c1nccc2cn[nH]c12 | O=C(Nc1ccccc1)c1[nH]ccc2cnnc1-2 | 0.630 | 0.638 | <1 |
| O=C(Nc1ccccc1)c1nccc2cn[nH]c12 | O=C(Nc1ccccc1)C1N=CC=C2C=NN=C21 | 2.258 | 2.220 | <1 |
| O=C(Nc1ccccc1)c1nccc2cn[nH]c12 | OC(=Nc1ccccc1)C1N=CC=C2C=NN=C21 | 2.747 | 2.736 | <1 |